# Computed conformers (isolated molecules, atoms numbered as in the SMILES, hydrogens last, ±0.1 kcal/mol)

## c1ccc(O[C@@H]2O[C@H]2c2ccncc2)cc1

{"conformer": "1", "shape": "C3-C4-O5-C6 -162°; C4-O5-C6-O7 -85°; O7-C8-C9-C10 -166°", "delta_e_kcal_per_mol": 0.00}
{"conformer": "2", "shape": "C3-C4-O5-C6 175°; C4-O5-C6-O7 157°; O7-C8-C9-C10 12°", "delta_e_kcal_per_mol": 1.27}

## CC(C)c1ccccc1N

{"conformer": "1", "shape": "C1-C2-C4-C5 20°; C8-C9-N10-H22 -154°", "delta_e_kcal_per_mol": 0.00}
{"conformer": "2", "shape": "C1-C2-C4-C5 -26°; C8-C9-N10-H22 -20°", "delta_e_kcal_per_mol": 0.11}
{"conformer": "3", "shape": "C1-C2-C4-C5 119°; C8-C9-N10-H22 150°", "delta_e_kcal_per_mol": 1.77}

## FC(F)(F)CS

{"conformer": "1", "shape": "F1-C2-C5-S6 -61°; C2-C5-S6-H9 -69°", "delta_e_kcal_per_mol": 0.00}
{"conformer": "2", "shape": "F1-C2-C5-S6 179°; C2-C5-S6-H9 178°", "delta_e_kcal_per_mol": 2.29}